Calculated positions (Å), displacements from the relaxed shape (Å), forces (eV/Å, ±0.009) and work on the way back, half of force times distance (eV), distorted molecules. Atoms in the order of the SMILES, hydrogens last

**O=C(O)CC(=O)C(=O)Br**

{"atoms": ["O", "C", "O", "C", "C", "O", "C", "O", "Br", "H", "H", "H"],
 "positions": [[0.967, 0.681, 1.293], [0.131, 1.19, 0.583], [-0.042, 2.45, 0.376], [-0.855, 0.351, -0.274], [-0.584, -1.115, -0.007], [-1.291, -1.876, 0.405], [0.793, -1.567, -0.679], [1.4, -0.877, -1.451], [1.422, -3.275, -0.087], [0.631, 2.96, 0.904], [-0.772, 0.61, -1.287], [-1.875, 0.543, 0.147]],
 "displacements": [[0.009, -0.007, -0.015], [-0.002, 0.034, 0.013], [-0.012, -0.02, 0.01], [-0.001, 0.01, -0.05], [-0.04, 0.012, 0.056], [-0.008, 0.053, -0.029], [-0.025, -0.021, -0.021], [-0.007, -0.005, -0.015], [-0.002, -0.008, -0.012], [0.005, 0.039, -0.008], [0.019, -0.024, -0.016], [-0.013, 0.011, 0.009]],
 "forces": [[-0.271, 0.375, 0.048], [0.065, -2.881, -0.718], [0.681, 2.827, 0.545], [-0.598, 0.301, 3.325], [5.685, 4.94, -4.62], [-5.278, -5.421, 3.551], [0.622, 1.189, -0.111], [-0.769, -0.767, 0.654], [-0.054, -0.147, -0.03], [-0.851, -0.724, -0.625], [0.041, 0.298, -1.33], [0.725, 0.007, -0.689]],
 "work": [[0.003], [0.054], [0.03], [0.081], [0.213], [0.174], [0.019], [0.0], [-0.001], [0.014], [-0.007], [0.008]]}

Sum of the work: 0.588 eV. Energy above the relaxed shape: 0.559 eV

**FC(F)(F)c1ccc(C#CCC2CCC2)cc1**

{"atoms": ["F", "C", "F", "F", "C", "C", "C", "C", "C", "C", "C", "C", "C", "C", "C", "C", "C", "H", "H", "H", "H", "H", "H", "H", "H", "H", "H", "H", "H", "H"],
 "positions": [[-5.609, -1.682, 1.428], [-5.161, -0.396, 1.635], [-5.241, -0.045, 2.933], [-6.189, 0.364, 1.063], [-3.839, -0.134, 0.928], [-2.689, -0.372, 1.709], [-1.443, -0.212, 1.111], [-1.388, 0.279, -0.255], [-0.105, 0.468, -0.792], [0.981, 0.637, -1.346], [2.204, 0.888, -2.09], [3.418, 0.339, -1.208], [3.376, -1.195, -0.66], [3.972, -0.698, 0.631], [3.515, 0.726, 0.301], [-2.559, 0.449, -1.089], [-3.773, 0.285, -0.397], [-2.829, -0.65, 2.644], [-0.532, -0.319, 1.669], [2.287, 0.356, -2.947], [2.455, 1.883, -2.133], [4.377, 0.533, -1.72], [3.882, -1.967, -1.319], [2.338, -1.408, -0.434], [5.132, -0.821, 0.563], [3.774, -1.089, 1.573], [2.619, 0.869, 0.749], [4.151, 1.602, 0.563], [-2.467, 0.774, -2.083], [-4.713, 0.397, -0.879]],
 "displacements": [[-0.019, -0.027, -0.027], [0.051, -0.021, 0.044], [-0.038, 0.068, 0.032], [-0.015, -0.008, 0.024], [0.036, -0.01, -0.032], [0.026, -0.026, 0.014], [0.033, -0.056, 0.01], [-0.002, 0.023, -0.022], [0.006, 0.009, 0.054], [0.024, -0.006, 0.037], [-0.056, 0.03, -0.083], [-0.001, 0.028, -0.026], [-0.019, -0.035, 0.055], [-0.096, 0.004, 0.034], [-0.05, -0.002, 0.004], [0.003, -0.024, -0.129], [0.027, 0.003, -0.03], [-0.048, 0.007, -0.083], [0.039, 0.002, 0.003], [0.026, -0.032, 0.047], [0.055, -0.046, 0.038], [0.028, 0.019, -0.004], [-0.025, -0.07, 0.01], [-0.033, 0.079, 0.102], [-0.021, -0.058, 0.035], [0.029, 0.08, 0.049], [0.034, -0.031, 0.006], [-0.068, 0.036, 0.034], [0.026, -0.019, -0.094], [-0.008, -0.059, 0.052]],
 "forces": [[0.956, 1.161, 0.985], [-2.666, 0.893, -1.697], [0.826, -1.088, -0.801], [1.301, -0.607, 0.243], [0.477, -0.205, 1.375], [0.276, 1.27, -4.955], [-1.201, 1.173, -1.405], [-1.006, -1.072, 0.62], [2.49, 0.493, -1.562], [-2.196, 0.059, 0.26], [1.496, -1.723, 4.797], [-0.438, -1.265, 0.692], [-0.21, 0.657, -1.709], [4.318, 0.683, -1.298], [3.194, 0.362, -1.275], [0.68, -0.484, 4.076], [0.14, -0.478, -0.319], [-0.237, -1.28, 4.211], [0.214, -0.115, -0.02], [-0.244, -1.151, -2.963], [-0.049, 2.454, -0.774], [-0.464, -0.084, 0.19], [-0.688, 0.744, 1.104], [-0.322, -0.453, -0.54], [-1.749, 0.563, 0.018], [-1.041, -0.893, 1.468], [-3.113, 0.57, 1.02], [-0.212, -0.715, -0.169], [-0.017, 0.274, -1.003], [-0.514, 0.256, -0.568]],
 "work": [[0.038], [0.115], [0.066], [0.004], [0.012], [0.048], [0.06], [0.018], [0.032], [0.022], [0.267], [0.026], [0.056], [0.228], [0.083], [0.256], [-0.006], [0.174], [-0.004], [0.054], [0.072], [0.008], [0.012], [0.04], [-0.002], [0.015], [0.059], [0.009], [-0.044], [0.02]]}

Sum of the work: 1.737 eV. Energy above the relaxed shape: 1.766 eV